# Tautomers, calculated (gas phase, 298.15 K, from a machine-learned potential, ±0.018 eV)

| tautomer A | tautomer B | ΔH (A to B) (eV) | ΔG (A to B) (eV) |
| --- | --- | --- | --- |
| CC=C1NC=CC=C1F | CCc1ncccc1F | -0.905 | -0.888 |
| C=CC1NC=CCC1=S | CCc1ncccc1S | -1.689 | -1.699 |
| CC=C1NC=CC=C1S | CCc1ncccc1S | -0.869 | -0.867 |
| C=CC1=C(S)CC=CN1 | CCc1ncccc1S | -1.248 | -1.247 |
| CC=C1NC=CCC1=S | CCc1ncccc1S | -1.255 | -1.232 |
| C=C1NC=CC=C1OC | COc1cccnc1C | -0.945 | -0.954 |
| COc1ccc[nH]c1=O | COc1cccnc1O | 0.018 | 0.020 |
| COC1=NC=CCC1=O | COc1ncccc1O | -0.907 | -0.873 |